**Bonds broken and formed (calculated, gas phase, 298.15 K, bond dissociation enthalpies in kJ/mol, machine-learned potential, ±2 kJ/mol)**

NC(=O)C1C=CCCC1 + chloromethane (CCl) -> CC(=O)C1C=CCCC1 + NCl
Broken: C-N in NC(=O)C1C=CCCC1 412, C-Cl in chloromethane (CCl) 350
Formed: C-C in CC(=O)C1C=CCCC1 351, N-Cl in NCl 256
ΔH = 762 - 607 = 155 kJ/mol